Effects of one substituent (computed, gas phase, 298.15 K, ±2 kJ/mol)

**Bond dissociation enthalpy**

| substituent | molecule | product | bond dissociation enthalpy (kJ/mol) |
| --- | --- | --- | --- |
| 4-methylphenyl | Cc1ccc(CC(=N)c2ccc(C#N)cc2)cc1 | [CH2]c1ccc(C)cc1 + N#Cc1ccc([C]=N)cc1 | 324.9 |
| ethynyl | C#CCC(=N)c1ccc(C#N)cc1 | C#C[CH2] + N#Cc1ccc([C]=N)cc1 | 325.8 |
| dimethylphosphino | CP(C)CC(=N)c1ccc(C#N)cc1 | [CH2]P(C)C + N#Cc1ccc([C]=N)cc1 | 354.2 |
| cyclopropyl | N#Cc1ccc(C(=N)CC2CC2)cc1 | N#Cc1ccc([C]=N)cc1 + [CH2]C1CC1 | 362.9 |
| chloromethyl | N#Cc1ccc(C(=N)CCCl)cc1 | N#Cc1ccc([C]=N)cc1 + [CH2]CCl | 364.2 |
| cyclobutyl | N#Cc1ccc(C(=N)CC2CCC2)cc1 | N#Cc1ccc([C]=N)cc1 + [CH2]C1CCC1 | 368.4 |
| H | CC(=N)c1ccc(C#N)cc1 | [CH3] + N#Cc1ccc([C]=N)cc1 | 375.2 |

**Deprotonation enthalpy**

| substituent | molecule | product | deprotonation enthalpy (kJ/mol) |
| --- | --- | --- | --- |
| nitro | CCc1nc([N+](=O)[O-])c[nH]1 | CCc1nc([N+](=O)[O-])c[n-]1 | 1372.8 |
| methylsulfonyl | CCc1nc(S(C)(=O)=O)c[nH]1 | CCc1nc(S(C)(=O)=O)c[n-]1 | 1385.0 |
| cyano | CCc1nc(C#N)c[nH]1 | CCc1nc(C#N)c[n-]1 | 1385.6 |
| carboxy | CCc1nc(C(=O)O)c[nH]1 | CCc1nc(C(=O)O)c[n-]1 | 1386.6 |
| formyl | CCc1nc(C=O)c[nH]1 | CCc1nc(C=O)c[n-]1 | 1402.6 |
| trifluoromethyl | CCc1nc(C(F)(F)F)c[nH]1 | CCc1nc(C(F)(F)F)c[n-]1 | 1407.1 |
| acetyl | CCc1nc(C(C)=O)c[nH]1 | CCc1nc(C(C)=O)c[n-]1 | 1411.1 |
| methoxycarbonyl | CCc1nc(C(=O)OC)c[nH]1 | CCc1nc(C(=O)OC)c[n-]1 | 1415.7 |
| bromo | CCc1nc(Br)c[nH]1 | CCc1nc(Br)c[n-]1 | 1421.1 |
| chloro | CCc1nc(Cl)c[nH]1 | CCc1nc(Cl)c[n-]1 | 1425.8 |
| phenyl | CCc1nc(-c2ccccc2)c[nH]1 | CCc1nc(-c2ccccc2)c[n-]1 | 1431.9 |
| acetamido | CCc1nc(NC(C)=O)c[nH]1 | CCc1nc(NC(C)=O)c[n-]1 | 1437.4 |
| aminomethyl | CCc1nc(CN)c[nH]1 | CCc1nc(CN)c[n-]1 | 1451.2 |
| benzyl | CCc1nc(Cc2ccccc2)c[nH]1 | CCc1nc(Cc2ccccc2)c[n-]1 | 1451.3 |
| isopropyl | CCc1nc(C(C)C)c[nH]1 | CCc1nc(C(C)C)c[n-]1 | 1462.4 |
| H | CCc1ncc[nH]1 | CCc1ncc[n-]1 | 1464.3 |
| dimethylamino | CCc1nc(N(C)C)c[nH]1 | CCc1nc(N(C)C)c[n-]1 | 1465.0 |
| ethyl | CCc1c[nH]c(CC)n1 | CCc1c[n-]c(CC)n1 | 1465.4 |
| methyl | CCc1nc(C)c[nH]1 | CCc1nc(C)c[n-]1 | 1469.0 |
| amino | CCc1nc(N)c[nH]1 | CCc1nc(N)c[n-]1 | 1470.0 |

**Proton affinity**

| substituent | molecule | product | proton affinity (kJ/mol) |
| --- | --- | --- | --- |
| cyano | CSC(C#N)NC(=O)c1ccccc1 | CSC(C#N)NC(=[OH+])c1ccccc1 | 869.2 |
| trifluoromethyl | CSC(NC(=O)c1ccccc1)C(F)(F)F | CSC(NC(=[OH+])c1ccccc1)C(F)(F)F | 879.0 |
| bromo | CSC(Br)NC(=O)c1ccccc1 | CSC(Br)NC(=[OH+])c1ccccc1 | 882.7 |
| fluoro | CSC(F)NC(=O)c1ccccc1 | CSC(F)NC(=[OH+])c1ccccc1 | 888.8 |
| ethynyl | C#CC(NC(=O)c1ccccc1)SC | C#CC(NC(=[OH+])c1ccccc1)SC | 899.2 |
| formyl | CSC(C=O)NC(=O)c1ccccc1 | CSC(C=O)NC(=[OH+])c1ccccc1 | 900.6 |
| H | CSCNC(=O)c1ccccc1 | CSCNC(=[OH+])c1ccccc1 | 903.0 |
| mercapto | CSC(S)NC(=O)c1ccccc1 | CSC(S)NC(=[OH+])c1ccccc1 | 906.0 |
| hydroxy | CSC(O)NC(=O)c1ccccc1 | CSC(O)NC(=[OH+])c1ccccc1 | 908.2 |
| ethyl | CCC(NC(=O)c1ccccc1)SC | CCC(NC(=[OH+])c1ccccc1)SC | 913.5 |
| dimethylamino | CSC(NC(=O)c1ccccc1)N(C)C | CSC(NC(=[OH+])c1ccccc1)N(C)C | 915.2 |
| cyclopropyl | CSC(NC(=O)c1ccccc1)C1CC1 | CSC(NC(=[OH+])c1ccccc1)C1CC1 | 915.4 |
| tert-butyl | CSC(NC(=O)c1ccccc1)C(C)(C)C | CSC(NC(=[OH+])c1ccccc1)C(C)(C)C | 917.4 |
| isopropyl | CSC(NC(=O)c1ccccc1)C(C)C | CSC(NC(=[OH+])c1ccccc1)C(C)C | 920.8 |
| vinyl | C=CC(NC(=O)c1ccccc1)SC | C=CC(NC(=[OH+])c1ccccc1)SC | 921.2 |
| methyl | CSC(C)NC(=O)c1ccccc1 | CSC(C)NC(=[OH+])c1ccccc1 | 921.3 |
| methoxycarbonyl | COC(=O)C(NC(=O)c1ccccc1)SC | COC(=O)C(NC(=[OH+])c1ccccc1)SC | 923.5 |
| methoxy | COC(NC(=O)c1ccccc1)SC | COC(NC(=[OH+])c1ccccc1)SC | 923.6 |
| hydroxymethyl | CSC(CO)NC(=O)c1ccccc1 | CSC(CO)NC(=[OH+])c1ccccc1 | 925.9 |
| acetamido | CSC(NC(C)=O)NC(=O)c1ccccc1 | CSC(NC(C)=O)NC(=[OH+])c1ccccc1 | 956.0 |